**Reaction energies, computed (gas phase, 298.15 K, ±0.7 kcal/mol)**

reaction	reaction enthalpy (kcal/mol)
N#CC=C[N+](=O)[O-] + hydrogen bromide, Br = N#CC(Br)C[N+](=O)[O-]	-12.8
N#CC=C[N+](=O)[O-] + 3 hydrogen, [H][H] = N#CC=CN + 2 water, O	-120.6
N#CC=C[N+](=O)[O-] + 1,3-butadiene, C=CC=C = N#CC1CC=CCC1[N+](=O)[O-]	-44.5
N#CC=C[N+](=O)[O-] + methane, C = C=C[N+](=O)[O-] + acetonitrile, CC#N	-1.9
N#CC=C[N+](=O)[O-] + water, O = N#CC(O)C[N+](=O)[O-]	-9.8
N#CC=C[N+](=O)[O-] + hydrogen chloride, Cl = N#CCC(Cl)[N+](=O)[O-]	-11.4
N#CC=C[N+](=O)[O-] + bromine, BrBr = N#CC(Br)C(Br)[N+](=O)[O-]	-17.6
N#CC=C[N+](=O)[O-] + hydrogen chloride, Cl = N#CC(Cl)C[N+](=O)[O-]	-10.2
N#CC=Cc1ccc(C(F)(F)F)cc1 + water, O = N#CCC(O)c1ccc(C(F)(F)F)cc1	-7.7
N#CC=Cc1ccc(C(F)(F)F)cc1 + hydrogen chloride, Cl = N#CCC(Cl)c1ccc(C(F)(F)F)cc1	-10.1
N#CC=Cc1ccc(C(F)(F)F)cc1 + water, O = N#CC(O)Cc1ccc(C(F)(F)F)cc1	-4.9
N#CC=Cc1ccc(C(F)(F)F)cc1 + methane, C = C=Cc1ccc(C(F)(F)F)cc1 + acetonitrile, CC#N	3.0
N#CC=Cc1ccc(C(F)(F)F)cc1 + hydrogen bromide, Br = N#CCC(Br)c1ccc(C(F)(F)F)cc1	-12.1
N#CC=Cc1ccc(C(F)(F)F)cc1 + hydrogen chloride, Cl = N#CC(Cl)Cc1ccc(C(F)(F)F)cc1	-6.6
N#CC=Cc1ccc(C(F)(F)F)cc1 + chlorine, ClCl = N#CC=Cc1ccc(C(F)(F)F)cc1Cl + hydrogen chloride, Cl	-27.3
N#CC=Cc1ccc(C(F)(F)F)cc1 + water, O = NC(=O)C=Cc1ccc(C(F)(F)F)cc1	-18.5
N#CC=Cc1ccco1 + hydrogen, [H][H] = N#CCCc1ccco1	-24.7
N#CC=Cc1ccco1 + nitric acid, O[N+](=O)[O-] = N#CC=Cc1cc([N+](=O)[O-])co1 + water, O	-25.2
N#CC=Cc1ccco1 + nitric acid, O[N+](=O)[O-] = N#CC=Cc1ccc([N+](=O)[O-])o1 + water, O	-23.8
N#CC=Cc1ccco1 + bromine, BrBr = N#CC(Br)C(Br)c1ccco1	-15.3
N#CC=Cc1ccco1 + methane, C = 2-vinylfuran, C=Cc1ccco1 + acetonitrile, CC#N	4.2
N#CC=Cc1ccco1 + hydrogen bromide, Br = N#CC(Br)Cc1ccco1	-6.8
N#CC=Cc1ccco1 + water, O = N#CC(O)Cc1ccco1	-2.6
N#CC=Cc1ccco1 + hydrogen chloride, Cl = N#CC(Cl)Cc1ccco1	-4.4
N#CC=Cc1ccncc1 + water, O = NC(=O)C=Cc1ccncc1	-18.6
N#CC=Cc1ccncc1 + hydrogen, [H][H] = N#CCCc1ccncc1	-27.0
N#CC=Cc1ccncc1 + nitric acid, O[N+](=O)[O-] = N#CC=Cc1ccncc1[N+](=O)[O-] + water, O	-23.7
N#CC=Cc1ccncc1 + nitric acid, O[N+](=O)[O-] = N#CC=Cc1ccnc([N+](=O)[O-])c1 + water, O	-27.3
N#CC=Cc1ccncc1 + hydrogen chloride, Cl = N#CC(Cl)Cc1ccncc1	-6.6
N#CC=Cc1ccncc1 + methane, C = hydrogen cyanide, C#N + CC=Cc1ccncc1	7.9
N#CC=Cc1ccncc1 + hydrogen bromide, Br = N#CCC(Br)c1ccncc1	-12.0
N#CC=Cc1ccncc1 + hydrogen bromide, Br = N#CC(Br)Cc1ccncc1	-9.1
N#CCC=CC(F)(F)F + water, O = NC(=O)CC=CC(F)(F)F	-18.1
N#CCC=CC(F)(F)F + hydrogen chloride, Cl = N#CCC(Cl)CC(F)(F)F	-15.5
N#CCC=CC(F)(F)F + bromine, BrBr = N#CCC(Br)C(Br)C(F)(F)F	-22.0
N#CCC=CC(F)(F)F + water, O = N#CCCC(O)C(F)(F)F	-12.9
N#CCC=CC(F)(F)F + 1,3-butadiene, C=CC=C = N#CCC1CC=CCC1C(F)(F)F	-42.9
N#CCC=CC(F)(F)F + hydrogen bromide, Br = N#CCCC(Br)C(F)(F)F	-16.0
N#CCC=CC(F)(F)F + methane, C = C=CC(F)(F)F + CCC#N	3.1
N#CCC=CC(F)(F)F + chlorine, ClCl = N#CC(Cl)C=CC(F)(F)F + hydrogen chloride, Cl	-21.6
N#CCC=Cc1ccc(C#N)cc1 + 1,3-butadiene, C=CC=C = N#CCC1CC=CCC1c1ccc(C#N)cc1	-40.0
N#CCC=Cc1ccc(C#N)cc1 + bromine, BrBr = N#CCC(Br)C(Br)c1ccc(C#N)cc1	-24.2
N#CCC=Cc1ccc(C#N)cc1 + water, O = N#CCC(O)Cc1ccc(C#N)cc1	-10.2
N#CCC=Cc1ccc(C#N)cc1 + methane, C = acetonitrile, CC#N + CC=Cc1ccc(C#N)cc1	0.0
N#CCC=Cc1ccc(C#N)cc1 + hydrogen bromide, Br = N#CCCC(Br)c1ccc(C#N)cc1	-14.9
N#CCC=Cc1ccc(C#N)cc1 + water, O = N#CCCC(O)c1ccc(C#N)cc1	-9.6
N#CCC=Cc1ccc(C#N)cc1 + nitric acid, O[N+](=O)[O-] = N#CCC=Cc1ccc(C#N)c([N+](=O)[O-])c1 + water, O	-23.5
N#CCC=Cc1ccc(C#N)cc1 + hydrogen, [H][H] = N#CCCCc1ccc(C#N)cc1	-28.5
N#CCC=Cc1ccco1 + nitric acid, O[N+](=O)[O-] = N#CCC=Cc1occc1[N+](=O)[O-] + water, O	-26.3
N#CCC=Cc1ccco1 + water, O = N#CCCC(O)c1ccco1	-6.7
N#CCC=Cc1ccco1 + nitric acid, O[N+](=O)[O-] = N#CCC=Cc1ccc([N+](=O)[O-])o1 + water, O	-25.5
N#CCC=Cc1ccco1 + bromine, BrBr = N#CCC(Br)C(Br)c1ccco1	-21.4
N#CCC=Cc1ccco1 + chlorine, ClCl = N#CC(Cl)C=Cc1ccco1 + hydrogen chloride, Cl	-23.3
N#CCC=Cc1ccco1 + chlorine, ClCl = N#CCC=Cc1cc(Cl)co1 + hydrogen chloride, Cl	-25.7
N#CCC=Cc1ccco1 + water, O = N#CCC(O)Cc1ccco1	-9.3
N#CCC=Cc1ccco1 + chlorine, ClCl = N#CCC=Cc1ccc(Cl)o1 + hydrogen chloride, Cl	-26.5
N#Cc1ccc(C=CB(O)O)cc1 + water, O = NC(=O)c1ccc(C=CB(O)O)cc1	-17.5
N#Cc1ccc(C=CB(O)O)cc1 + hydrogen, [H][H] = N#Cc1ccc(CCB(O)O)cc1	-24.8
N#Cc1ccc(C=CB(O)O)cc1 + chlorine, ClCl = N#Cc1ccc(C=CB(O)O)c(Cl)c1 + hydrogen chloride, Cl	-27.2
N#Cc1ccc(C=CB(O)O)cc1 + hydrogen bromide, Br = N#Cc1ccc(CC(Br)B(O)O)cc1	-13.7
N#Cc1ccc(C=CB(O)O)cc1 + hydrogen bromide, Br = N#Cc1ccc(C(Br)CB(O)O)cc1	-12.9
N#Cc1ccc(C=CB(O)O)cc1 + water, O = N#Cc1ccc(CC(O)B(O)O)cc1	-6.0
N#Cc1ccc(C=CB(O)O)cc1 + methane, C = hydrogen cyanide, C#N + Cc1ccc(C=CB(O)O)cc1	8.8
N#Cc1ccc(C=CB(O)O)cc1 + hydrogen chloride, Cl = N#Cc1ccc(C(Cl)CB(O)O)cc1	-10.5
N#Cc1ccc(C=CCl)cc1 + hydrogen bromide, Br = N#Cc1ccc(C(Br)CCl)cc1	-14.8
N#Cc1ccc(C=CCl)cc1 + water, O = N#Cc1ccc(CC(O)Cl)cc1	-12.7
N#Cc1ccc(C=CCl)cc1 + bromine, BrBr = N#Cc1ccc(C(Br)C(Cl)Br)cc1	-21.0
N#Cc1ccc(C=CCl)cc1 + hydrogen chloride, Cl = N#Cc1ccc(C(Cl)CCl)cc1	-12.4
N#Cc1ccc(C=CCl)cc1 + chlorine, ClCl = N#Cc1ccc(C=CCl)c(Cl)c1 + hydrogen chloride, Cl	-27.6
N#Cc1ccc(C=CCl)cc1 + nitric acid, O[N+](=O)[O-] = N#Cc1ccc(C=CCl)cc1[N+](=O)[O-] + water, O	-23.2
N#Cc1ccc(C=CCl)cc1 + methane, C = vinyl chloride, C=CCl + Cc1ccc(C#N)cc1	5.4
N#Cc1ccc(C=CCl)cc1 + hydrogen chloride, Cl = N#Cc1ccc(CC(Cl)Cl)cc1	-11.2
N#Cc1ccc(C=CN)cc1 + nitric acid, O[N+](=O)[O-] = N#Cc1ccc(C=CN)c([N+](=O)[O-])c1 + water, O	-25.7
N#Cc1ccc(C=CN)cc1 + hydrogen bromide, Br = N#Cc1ccc(C(Br)CN)cc1	-8.6
N#Cc1ccc(C=CN)cc1 + 1,3-butadiene, C=CC=C = N#Cc1ccc(C2CC=CCC2N)cc1	-33.7
N#Cc1ccc(C=CN)cc1 + water, O = NC=Cc1ccc(C(N)=O)cc1	-17.0
N#Cc1ccc(C=CN)cc1 + nitric acid, O[N+](=O)[O-] = N#Cc1ccc(C=CN)cc1[N+](=O)[O-] + water, O	-24.7
N#Cc1ccc(C=CN)cc1 + methane, C = hydrogen cyanide, C#N + Cc1ccc(C=CN)cc1	10.1
N#Cc1ccc(C=CN)cc1 + chlorine, ClCl = N#Cc1ccc(C=CN)c(Cl)c1 + hydrogen chloride, Cl	-28.2
N#Cc1ccc(C=CN)cc1 + hydrogen, [H][H] = N#Cc1ccc(CCN)cc1	-21.2
NC(=O)C=CC1CC1 + hydrogen, [H][H] = CCCC=CC(N)=O	-35.9
NC(=O)C=CC1CC1 + 1,3-butadiene, C=CC=C = NC(=O)C1CC=CCC1C1CC1	-38.8
NC(=O)C=CC1CC1 + water, O = NC(=O)C(O)CC1CC1	-10.1
NC(=O)C=CC1CC1 + chlorine, ClCl = NC(=O)C=CC1(Cl)CC1 + hydrogen chloride, Cl	-27.8
NC(=O)C=CC1CC1 + hydrogen, [H][H] = NC(=O)CCC1CC1	-27.3
NC(=O)C=CC1CC1 + bromine, BrBr = NC(=O)C(Br)C(Br)C1CC1	-26.3
NC(=O)C=CC1CC1 + water, O = NC(=O)CC(O)C1CC1	-11.2
NC(=O)C=CC1CC1 + hydrogen chloride, Cl = NC(=O)CC(Cl)C1CC1	-14.6